**Calculated isomers of C8H13NO2Si (gas phase, 298.15 K, machine-learned potential, ±0.9 kJ/mol)**

| isomer | ΔH relative to the lowest isomer listed (kJ/mol) |
| --- | --- |
| C[Si](C)(C)CC(=O)/C=C(/O)C#N | 44.6 |
| C[Si](C)(C)CC(=O)/C=C(\O)C#N | 0.0 |